Proton affinities (calculated, isolated molecules, 298.15 K, machine-learned potential, ±0.5 kcal/mol):

Nc1cnccc1-c1ccccc1:

ion formed,atom,proton affinity (kcal/mol)
Nc1c[nH+]ccc1-c1ccccc1,N,232.4
[NH3+]c1cnccc1-c1ccccc1,N,209.9

C=CCOC(=O)CCc1ccccc1:

ion formed,atom,proton affinity (kcal/mol)
C=CCOC(=[OH+])CCc1ccccc1,O,209.2
C=CC[OH+]C(=O)CCc1ccccc1,O,193.7

CCNC(N)=O:

ion formed,atom,proton affinity (kcal/mol)
CCNC(N)=[OH+],O,215.2

COC(=O)N(O)C(O)(Oc1ncsn1)P(C)C[N+](=O)[O-]:

ion formed,atom,proton affinity (kcal/mol)
COC(=O)N(O)C(O)(Oc1ncsn1)[PH+](C)C[N+](=O)[O-],P,219.2
COC(=[OH+])N(O)C(O)(Oc1ncsn1)P(C)C[N+](=O)[O-],O,209.3
C[OH+]C(=O)N(O)C(O)(Oc1ncsn1)P(C)C[N+](=O)[O-],O,187.6

C#Cc1coc(C(C)=O)n1:

ion formed,atom,proton affinity (kcal/mol)
C#Cc1coc(C(C)=O)[nH+]1,N,209.4

CC1CCOC1:

ion formed,atom,proton affinity (kcal/mol)
CC1CC[OH+]C1,O,198.9

NS(=O)(=O)C1(C(F)(F)NC(=O)c2ccnnc2)CNC2OCCC21:

ion formed,atom,proton affinity (kcal/mol)
NS(=O)(=O)C1(C(F)(F)NC(=O)c2ccnnc2)C[NH2+]C2OCCC21,N,228.2
NS(=O)(=O)C1(C(F)(F)NC(=O)c2cc[nH+]nc2)CNC2OCCC21,N,224.2
NS(=O)(=O)C1(C(F)(F)NC(=O)c2ccn[nH+]c2)CNC2OCCC21,N,222.9
NS(=O)(=O)C1(C(F)(F)NC(=[OH+])c2ccnnc2)CNC2OCCC21,O,205.5

OCc1nccc(F)n1:

ion formed,atom,proton affinity (kcal/mol)
OCc1nc(F)cc[nH+]1,N,216.1
OCc1nccc(F)[nH+]1,N,209.6

CSc1cccc(CCCl)c1:

ion formed,atom,proton affinity (kcal/mol)
C[SH+]c1cccc(CCCl)c1,S,202.7

C#CCN(C)C(=O)CC(N)=O:

ion formed,atom,proton affinity (kcal/mol)
C#CCN(C)C(=[OH+])CC(N)=O,O,225.2

OC1CC=CCC1:

ion formed,atom,proton affinity (kcal/mol)
[OH2+]C1CC=CCC1,O,194.4

CC(=O)OC=CC(C=O)[N+](=O)[O-]:

ion formed,atom,proton affinity (kcal/mol)
CC(=[OH+])OC=CC(C=O)[N+](=O)[O-],O,193.7